**Geometry (computed, isolated molecules, Å, at the energy minimum)**

26
C8H15NO2
H -1.597 -0.316 0.271
C -0.195 -0.267 1.904
H -0.339 -0.526 -3.624
H -1.949 -1.996 -0.879
N 1.415 1.159 0.242
C -0.516 -0.428 0.425
H 0.936 2.880 1.322
C -0.495 -0.595 -2.551
H 2.012 1.758 2.134
C 1.118 1.821 1.514
H -0.948 -0.777 2.502
H 0.822 1.096 -2.396
C -0.082 1.208 2.257
H -0.809 -3.387 -0.902
H 1.475 -0.412 -1.783
H -0.474 1.503 -0.486
H 2.047 0.383 0.395
C 0.214 0.653 -0.410
H 0.028 1.347 3.332
H -1.004 1.719 1.969
O -0.436 -1.983 -2.257
O -0.153 -1.756 0.064
C 0.574 0.204 -1.820
H -1.501 -0.211 -2.332
C -0.900 -2.308 -0.985
H 0.757 -0.769 2.093

Structure: C1CN[C@H]2CCOCO[C@H]2C1

25
C8H15NS
H 2.483 -0.768 -2.814
C 1.711 -0.252 -2.245
H 2.749 -0.389 -0.377
C -0.048 0.380 2.337
H -0.826 1.210 -1.952
C -0.719 -0.292 -0.404
H 1.870 0.822 -2.364
C -1.483 0.041 1.974
C -0.948 0.128 -1.850
C 1.763 -0.647 -0.778
H 0.821 1.142 -0.064
H -0.832 -1.378 -0.332
H -1.676 1.464 0.376
H 1.638 -1.726 -0.679
H -2.751 0.083 0.218
H -1.643 -1.026 2.140
H -2.171 0.587 2.620
H 0.090 1.471 2.261
H 1.812 -0.197 1.733
H 0.170 0.089 3.365
S 0.144 -0.705 -3.021
C -1.741 0.379 0.511
N 0.852 -0.345 1.450
H -1.963 -0.119 -2.161
C 0.698 0.049 0.055

Structure: C1CN[C@H]2CCSC[C@@H]2C1

37
C12H22N2S
H 1.494 2.948 -2.099
H 1.706 -2.218 0.228
H -3.652 0.831 -0.280
H -1.539 -2.439 -1.705
N -2.749 -0.903 -0.995
C -1.499 -1.357 -1.588
H 2.227 2.751 0.161
H -0.085 3.380 -1.482
H 0.930 0.677 -2.362
C 0.697 2.624 -1.432
H 2.317 -0.558 3.479
S 0.930 0.746 2.144
C 1.326 -2.081 2.331
C -0.195 0.519 -0.534
H -0.594 -1.114 1.268
H -1.635 0.692 1.068
C 1.971 -0.707 2.456
H 0.468 -2.150 3.004
C -2.727 0.539 -0.778
N -0.331 -1.742 0.523
H 2.055 -2.820 2.675
H 0.593 3.045 0.707
H 2.846 -0.633 1.808
H 0.726 -3.525 0.865
C 0.888 -2.446 0.921
C 1.191 2.450 0.017
H -0.693 1.322 -2.527
C -1.527 1.030 0.034
C 0.153 1.246 -1.846
H 0.623 -1.317 -1.282
H -1.526 2.123 0.071
H -1.414 -0.913 -2.583
H -2.736 1.017 -1.761
H -2.859 -1.376 -0.105
C -0.275 -1.000 -0.740
H 1.887 0.401 0.001
C 1.008 0.959 0.339

Structure: C1CN[C@H]2CNCC[C@]23CCC[C@H]3SC1

37
C12H22N2S
C -0.064 0.197 -2.025
C -0.613 1.576 -2.373
C -0.632 -0.109 -0.632
N -1.946 -2.186 0.984
H 0.524 2.779 -1.000
H 1.025 0.227 -1.963
C -0.472 2.339 -1.055
H -2.766 -0.238 1.243
H 1.978 -1.994 -0.328
H -1.184 3.155 -0.942
H -0.336 -0.575 -2.747
C 2.118 1.554 0.759
N 1.563 -1.177 0.087
H -0.071 2.055 -3.186
H -3.746 -1.380 0.318
C 2.956 0.433 1.355
C -2.723 -1.051 0.502
H 3.872 0.345 0.766
H -2.700 0.292 -1.171
H -1.658 1.507 -2.676
C -0.634 1.294 0.077
C -0.582 -1.768 1.299
C 0.102 -1.309 0.010
C -2.107 -0.542 -0.789
H 1.995 1.384 -0.308
H 2.606 2.517 0.896
H -2.157 -1.345 -1.529
S 0.456 1.648 1.485
H -0.566 -0.961 2.044
H 2.919 -1.695 1.607
H -0.041 -2.623 1.707
H -1.606 1.427 0.554
H 3.252 0.683 2.377
H 1.482 -0.875 2.173
H -2.378 -2.566 1.815
H -0.078 -2.121 -0.701
C 2.212 -0.897 1.368

Structure: C1CN[C@H]2CNCC[C@]23CCC[C@@H]3SC1

37
C12H22N2S
H 2.800 1.236 -1.883
N 2.636 0.236 -1.909
C 0.180 0.476 -2.235
C -0.470 -1.546 -0.853
H 2.345 -1.326 -0.579
C 1.069 0.762 2.509
H 1.894 0.500 3.175
H 1.136 1.375 0.123
H -2.658 -0.870 0.694
C 1.504 -0.036 -2.787
H 0.149 -2.103 -1.556
C 2.370 -0.231 -0.558
H 1.705 0.412 -3.760
H 1.459 -1.116 -2.942
S -1.552 1.766 1.031
H 1.309 1.734 2.077
H -2.358 0.894 3.096
H -3.522 -0.151 -0.654
H -2.119 -1.399 -2.250
C 1.069 0.284 0.072
H -0.230 0.129 4.121
N 0.946 -0.228 1.438
H -1.782 1.310 -1.181
H -0.636 0.214 -2.915
C -0.139 -0.043 -0.819
H -1.512 -0.331 2.153
C -1.958 -1.612 -1.192
H 3.205 0.058 0.083
H -0.309 -1.963 0.143
H 1.604 -0.980 1.580
C -1.499 0.622 -0.380
C -0.214 0.887 3.334
H 0.216 1.571 -2.197
H -0.226 1.860 3.830
C -2.545 -0.502 -0.326
C -1.470 0.698 2.498
H -2.397 -2.587 -0.983

Structure: C1CN[C@H]2CNCC[C@@]23CCC[C@H]3SC1

26
C8H16N2
H -2.062 1.202 1.281
C -0.504 -1.520 0.267
C -2.010 -1.329 0.362
H 2.011 1.194 -2.258
H 2.184 0.346 1.419
H -0.058 -0.249 1.919
H 2.073 -1.389 1.170
H 2.096 1.923 -0.646
H -0.235 -1.637 -0.782
H -0.211 -2.427 0.801
H 1.955 -1.049 -1.284
N 0.245 1.010 -1.179
C 0.223 -0.317 0.862
C -1.773 1.061 0.226
H 3.351 -0.186 -0.647
H 0.139 1.824 0.773
H -2.108 1.941 -0.327
H -0.161 1.792 -1.674
H -2.532 -2.175 -0.084
H -3.391 -0.015 -0.361
C 1.746 -0.424 0.777
C -0.254 0.974 0.188
C 2.260 -0.220 -0.645
C 1.698 1.070 -1.222
N -2.386 -0.120 -0.360
H -2.297 -1.280 1.426

Structure: C1CN[C@H]2CNCC[C@H]2C1